# Electron affinities of radicals (calculated, isolated molecules, 298.15 K, from a machine-learned potential, ±2 kJ/mol)

radical,anion,electron affinity (kJ/mol)
N[C](C(=O)NCC(F)(F)F)c1ccccc1,N[C-](C(=O)NCC(F)(F)F)c1ccccc1,165
C#CC1[CH]C(=O)N(CN)C1,C#CC1[CH-]C(=O)N(CN)C1,176
[NH]C(C(=O)NCC(F)(F)F)c1ccccc1,[NH-]C(C(=O)NCC(F)(F)F)c1ccccc1,195
O=C[CH]NC(=O)c1cccc(CO)c1,O=C[CH-]NC(=O)c1cccc(CO)c1,202
O=C1[CH]C(O)CN1CO,O=C1[CH-]C(O)CN1CO,221
[CH2]C(=O)Oc1ccc(C(C)(C)C)nc1,[CH2-]C(=O)Oc1ccc(C(C)(C)C)nc1,221
[O]Cc1cccc(C(=O)NCC=O)c1,O=CCNC(=O)c1cccc(C[O-])c1,245
[O]C1CC(=O)N(CO)C1,O=C1CC([O-])CN1CO,251
[O]C(c1cccc(F)c1)C12CCCNC1CCC2,[O-]C(c1cccc(F)c1)C12CCCNC1CCC2,260
CC(C)(C)CNC(=O)[CH]C(=O)O,CC(C)(C)CNC(=O)[CH-]C(=O)O,276
[O]CN1CC(O)CC1=O,O=C1CC(O)CN1C[O-],290
[C]#CC1CC(=O)N(CN)C1,[C-]#CC1CC(=O)N(CN)C1,323
O=CC[N]C(=O)c1cccc(CO)c1,O=CC[N-]C(=O)c1cccc(CO)c1,334
NC(C(=O)[N]CC(F)(F)F)c1ccccc1,NC(C(=O)[N-]CC(F)(F)F)c1ccccc1,336
CC(C)(C)C[N]C(=O)CC(=O)O,CC(C)(C)C[N-]C(=O)CC(=O)O,362
CC(C)(C)CNC(=O)CC([O])=O,CC(C)(C)CNC(=O)CC(=O)[O-],398